## Computed isomers (isolated molecules, 298.15 K)

### C9H15NO2Si (±0.6 kcal/mol)

isomer	enthalpy above the lowest of these (kcal/mol)
Nc1ccc([C@H](O)[C@@H](O)C[SiH3])cc1	0.0
COc1ccc(C[C@](N)(O)[SiH3])cc1	14.6
C[Si](C)(C)/C=C/C=C/C=C/[N+](=O)[O-]	64.2

### C10H11F3O2 (±0.2 kcal/mol)

isomer	enthalpy above the lowest of these (kcal/mol)
O[C@H](CC(F)F)[C@H](O)c1ccc(F)cc1	0.0
O[C@@H](CC(F)F)[C@H](O)c1ccc(F)cc1	0.7

### C7H9NO (±0.19 kcal/mol)

isomer	enthalpy above the lowest of these (kcal/mol)
N[C@H]1C[C@@H]1c1ccco1	0.0
N[C@H]1C[C@H]1c1ccco1	1.1